## Electron affinities of radicals (computed, isolated molecules, 298.15 K, ±1.9 kJ/mol)

| radical | anion | electron affinity (kJ/mol) |
| --- | --- | --- |
| c1onc2c1[N]CO2 | c1onc2c1[N-]CO2 | 170.9 |
| C=C(C)[CH]C(=O)CO | C=C(C)[CH-]C(=O)CO | 209.0 |
| C=C(C)CC(=O)[CH]O | C=C(C)CC(=O)[CH-]O | 150.2 |
| C=C(C)CC(=O)C[O] | C=C(C)CC(=O)C[O-] | 235.9 |
| NC#CC[CH]C(=O)O | NC#CC[CH-]C(=O)O | 168.9 |
| NC#CCCC([O])=O | NC#CCCC(=O)[O-] | 331.9 |
| C=CC(C)[CH]C#N | C=CC(C)[CH-]C#N | 150.5 |